## Computed bond dissociation enthalpies of CC(C)(C)COCC=O (isolated molecules, 298.15 K, from a machine-learned potential, ±2 kJ/mol)

bond: radicals formed, bond dissociation enthalpy (kJ/mol)
C-C: [CH3] (methyl radical) + C[C](C)COCC=O, 370.2
C-C: C[C](C)C (tert-butyl radical) + [CH2]OCC=O, 356.5
C-O: [CH2]C(C)(C)C + [O]CC=O, 365.9
C-O: CC(C)(C)C[O] + [CH2]C=O, 318.9
C-C: [CH2]OCC(C)(C)C + [CH]=O (formyl radical), 327.9
C-H: [CH2]C(C)(C)COCC=O + [H] (hydrogen atom), 429.3
C-H: CC(C)(C)[CH]OCC=O + [H] (hydrogen atom), 401.7
C-H: CC(C)(C)CO[CH]C=O + [H] (hydrogen atom), 345.5
C-H: CC(C)(C)COC[C]=O + [H] (hydrogen atom), 371.4